**Tautomeric equilibria (calculated, isolated molecules, 298.15 K, ±0.4 kcal/mol)**

{"tautomer_a": "Fc1ccc(S)nn1", "tautomer_b": "Fc1ccc(=S)[nH]n1", "delta_h_a_to_b_kcal_per_mol": -3.1, "delta_g_a_to_b_kcal_per_mol": -2.7, "b_at_equilibrium": 99}
{"tautomer_a": "N#Cc1ccc(N)nn1", "tautomer_b": "N#Cc1ccc(=N)[nH]n1", "delta_h_a_to_b_kcal_per_mol": 8.0, "delta_g_a_to_b_kcal_per_mol": 8.1, "b_at_equilibrium": "<1"}
{"tautomer_a": "NCc1ccc(N)nn1", "tautomer_b": "N=c1ccc(CN)n[nH]1", "delta_h_a_to_b_kcal_per_mol": 7.0, "delta_g_a_to_b_kcal_per_mol": 7.0, "b_at_equilibrium": "<1"}
{"tautomer_a": "Nc1ccc(Br)nn1", "tautomer_b": "N=c1ccc(Br)n[nH]1", "delta_h_a_to_b_kcal_per_mol": 9.4, "delta_g_a_to_b_kcal_per_mol": 9.3, "b_at_equilibrium": "<1"}
{"tautomer_a": "Nc1ccc(C=O)nn1", "tautomer_b": "N=C1C=CC(C=O)N=N1", "delta_h_a_to_b_kcal_per_mol": 36.7, "delta_g_a_to_b_kcal_per_mol": 36.2, "b_at_equilibrium": "<1"}
{"tautomer_a": "Nc1ccc(C=O)nn1", "tautomer_b": "N=C1C=CC(=CO)N=N1", "delta_h_a_to_b_kcal_per_mol": 26.5, "delta_g_a_to_b_kcal_per_mol": 26.9, "b_at_equilibrium": "<1"}
{"tautomer_a": "Nc1ccc(C=O)nn1", "tautomer_b": "N=c1ccc(C=O)n[nH]1", "delta_h_a_to_b_kcal_per_mol": 6.9, "delta_g_a_to_b_kcal_per_mol": 7.0, "b_at_equilibrium": "<1"}
{"tautomer_a": "Nc1ccc(CO)nn1", "tautomer_b": "N=c1ccc(CO)n[nH]1", "delta_h_a_to_b_kcal_per_mol": 8.3, "delta_g_a_to_b_kcal_per_mol": 8.1, "b_at_equilibrium": "<1"}
{"tautomer_a": "Nc1ccc(Cl)nn1", "tautomer_b": "N=c1ccc(Cl)n[nH]1", "delta_h_a_to_b_kcal_per_mol": 8.3, "delta_g_a_to_b_kcal_per_mol": 8.2, "b_at_equilibrium": "<1"}
{"tautomer_a": "Nc1ccc(F)nn1", "tautomer_b": "N=c1ccc(F)n[nH]1", "delta_h_a_to_b_kcal_per_mol": 8.9, "delta_g_a_to_b_kcal_per_mol": 8.8, "b_at_equilibrium": "<1"}
{"tautomer_a": "Nc1ccc(N)nn1", "tautomer_b": "N=c1ccc(N)n[nH]1", "delta_h_a_to_b_kcal_per_mol": 8.6, "delta_g_a_to_b_kcal_per_mol": 8.0, "b_at_equilibrium": "<1"}
{"tautomer_a": "Nc1ccc(N)nn1", "tautomer_b": "N=c1ccc(=N)[nH][nH]1", "delta_h_a_to_b_kcal_per_mol": 24.9, "delta_g_a_to_b_kcal_per_mol": 24.9, "b_at_equilibrium": "<1"}
{"tautomer_a": "Nc1ccc(S)nn1", "tautomer_b": "Nc1ccc(=S)[nH]n1", "delta_h_a_to_b_kcal_per_mol": -3.9, "delta_g_a_to_b_kcal_per_mol": -3.5, "b_at_equilibrium": ">99"}
{"tautomer_a": "Nc1ccc(S)nn1", "tautomer_b": "N=c1ccc(=S)[nH][nH]1", "delta_h_a_to_b_kcal_per_mol": 16.3, "delta_g_a_to_b_kcal_per_mol": 16.4, "b_at_equilibrium": "<1"}
{"tautomer_a": "Nc1ccc(S)nn1", "tautomer_b": "N=c1ccc(S)n[nH]1", "delta_h_a_to_b_kcal_per_mol": 8.5, "delta_g_a_to_b_kcal_per_mol": 8.4, "b_at_equilibrium": "<1"}
{"tautomer_a": "Nc1cccnn1", "tautomer_b": "N=c1cccn[nH]1", "delta_h_a_to_b_kcal_per_mol": 8.5, "delta_g_a_to_b_kcal_per_mol": 8.5, "b_at_equilibrium": "<1"}
{"tautomer_a": "OCc1ccc(O)nn1", "tautomer_b": "O=c1ccc(CO)n[nH]1", "delta_h_a_to_b_kcal_per_mol": -5.0, "delta_g_a_to_b_kcal_per_mol": -5.2, "b_at_equilibrium": ">99"}